## Proton affinities, calculated (gas phase, 298.15 K, from a machine-learned potential, ±0.5 kcal/mol)

### CC(=O)CC1CO1

| ion formed | atom | proton affinity (kcal/mol) |
| --- | --- | --- |
| CC(=[OH+])CC1CO1 | O | 206.8 |

### OB(O)c1ccsn1

| ion formed | atom | proton affinity (kcal/mol) |
| --- | --- | --- |
| OB(O)c1ccs[nH+]1 | N | 214.7 |

### CSc1ccc(N)cc1

| ion formed | atom | proton affinity (kcal/mol) |
| --- | --- | --- |
| CSc1ccc([NH3+])cc1 | N | 212.2 |
| C[SH+]c1ccc(N)cc1 | S | 209.0 |

### FC(F)(F)C1CCS1

| ion formed | atom | proton affinity (kcal/mol) |
| --- | --- | --- |
| FC(F)(F)C1CC[SH+]1 | S | 187.9 |